Bonds broken and formed (calculated, gas phase, 298.15 K, bond dissociation enthalpies in kJ/mol, ±2 kJ/mol)

N#Cc1nnon1 + Br → Brc1nnon1 + C#N; broken C-C in N#Cc1nnon1 559, Br-H in Br 365; formed C-Br in Brc1nnon1 359, C-H in C#N 528; ΔH 924 - 887 = 37 kJ/mol

O=CN1CCC(C2CC2)CC1=O + S → O=CS + O=C1CC(C2CC2)CCN1; broken C-N in O=CN1CCC(C2CC2)CC1=O 416, S-H in S 380; formed C-S in O=CS 309, N-H in O=C1CC(C2CC2)CCN1 450; ΔH 796 - 759 = 37 kJ/mol

COC(=O)C1COC(F)C1 + C → CF + COC(=O)C1CCOC1; broken F-C in COC(=O)C1COC(F)C1 493, C-H in C 438; formed F-C in CF 461, C-H in COC(=O)C1CCOC1 395; ΔH 931 - 856 = 75 kJ/mol

CC(=O)CN=CCO + S → CC(=O)CN=CCS + O; broken C-O in CC(=O)CN=CCO 353, S-H in S 380; formed C-S in CC(=O)CN=CCS 265, O-H in O 496; ΔH 733 - 761 = -28 kJ/mol

O=C=CC=C[SiH3] + Cl → [SiH3]C=CCl + C=C=O; broken C-C in O=C=CC=C[SiH3] 442, Cl-H in Cl 431; formed C-Cl in [SiH3]C=CCl 390, C-H in C=C=O 443; ΔH 873 - 833 = 40 kJ/mol